# Bond dissociation enthalpy by substituent (computed, isolated molecules, 298.15 K, ±2 kJ/mol)

| substituent | molecule | product | bond dissociation enthalpy (kJ/mol) |
| --- | --- | --- | --- |
| ethyl | CCc1cccc(N(C)C)c1 | CCc1cc[c]c(N(C)C)c1 + [H] | 466.1 |
| ethynyl | C#Cc1cccc(N(C)C)c1 | C#Cc1cc[c]c(N(C)C)c1 + [H] | 466.3 |
| methylsulfonyl | CN(C)c1cccc(S(C)(=O)=O)c1 | CN(C)c1[c]ccc(S(C)(=O)=O)c1 + [H] | 466.7 |
| cyano | CN(C)c1cccc(C#N)c1 | CN(C)c1[c]ccc(C#N)c1 + [H] | 466.9 |
| chloro | CN(C)c1cccc(Cl)c1 | CN(C)c1[c]ccc(Cl)c1 + [H] | 468.3 |

| substituent | molecule | product | bond dissociation enthalpy (kJ/mol) |
| --- | --- | --- | --- |
| benzyl | CC(C)c1coc(Cc2ccccc2)n1 | CC(C)c1[c]oc(Cc2ccccc2)n1 + [H] | 505.9 |
| H | CC(C)c1cocn1 | CC(C)c1[c]ocn1 + [H] | 508.1 |
| methoxy | COc1nc(C(C)C)co1 | COc1nc(C(C)C)[c]o1 + [H] | 509.1 |
| bromo | CC(C)c1coc(Br)n1 | CC(C)c1[c]oc(Br)n1 + [H] | 509.3 |
| methylsulfonyl | CC(C)c1coc(S(C)(=O)=O)n1 | CC(C)c1[c]oc(S(C)(=O)=O)n1 + [H] | 509.9 |

| substituent | molecule | product | bond dissociation enthalpy (kJ/mol) |
| --- | --- | --- | --- |
| aminomethyl | CC(CCCN)C(=O)O | [CH2]C(CCCN)C(=O)O + [H] | 427.7 |
| cyclopropyl | CC(CCC1CC1)C(=O)O | [CH2]C(CCC1CC1)C(=O)O + [H] | 427.8 |
| fluoro | CC(CCF)C(=O)O | [CH2]C(CCF)C(=O)O + [H] | 428.0 |
| acetamido | CC(=O)NCCC(C)C(=O)O | [CH2]C(CCNC(C)=O)C(=O)O + [H] | 428.3 |
| isopropyl | CC(C)CCC(C)C(=O)O | [CH2]C(CCC(C)C)C(=O)O + [H] | 429.1 |